Conformers of COCC1=C[C@@H]2C=CC[C@H]1C2 (calculated, isolated molecules, atoms numbered as in the SMILES, hydrogens last, ±0.4 kJ/mol)

conformer: shape | energy above the lowest (kJ/mol)
1: C1-O2-C3-C4 -71°; O2-C3-C4-C5 113° | 0.0
2: C1-O2-C3-C4 66°; O2-C3-C4-C5 -129° | 0.8
3: C1-O2-C3-C4 -179°; O2-C3-C4-C5 -128° | 2.8
4: C1-O2-C3-C4 178°; O2-C3-C4-C5 123° | 2.9
5: C1-O2-C3-C4 180°; O2-C3-C4-C5 -1° | 4.6